Calculated electron affinities of radicals (gas phase, 298.15 K, from a machine-learned potential, ±0.02 eV)

radical	anion	electron affinity (eV)
[CH2]C(=O)NC(C=C)OC=C	C=COC(C=C)NC([CH2-])=O	1.896
[CH2]C(=O)CC(C=C)OC=C	C=COC(C=C)CC([CH2-])=O	2.196
[CH2]C(=O)OC(C=C)OC=C	C=COC(C=C)OC([CH2-])=O	2.208
C=COC([CH]C(=O)O)C=C	C=COC(C=C)[CH-]C(=O)O	2.237
C=COC([CH]C(C)=O)C=C	C=COC(C=C)[CH-]C(C)=O	2.331
C=COC(C=C)[N]C(C)=O	C=COC(C=C)[N-]C(C)=O	3.154
C=COC(C=C)CC([O])=O	C=COC(C=C)CC(=O)[O-]	3.684